Bond strengths (computed, isolated molecules, 298.15 K, some bonds left out, machine-learned potential, ±2 kJ/mol)

OC(S)c1ccco1:

{"bond": "C-H", "radicals_formed": "OC(S)c1[c]cco1 + hydrogen atom, [H]", "bond_dissociation_enthalpy_kj_per_mol": 503.5}
{"bond": "C-H", "radicals_formed": "OC(S)c1cc[c]o1 + hydrogen atom, [H]", "bond_dissociation_enthalpy_kj_per_mol": 502.4}
{"bond": "C-H", "radicals_formed": "OC(S)c1c[c]co1 + hydrogen atom, [H]", "bond_dissociation_enthalpy_kj_per_mol": 501.4}
{"bond": "O-H", "radicals_formed": "[O]C(S)c1ccco1 + hydrogen atom, [H]", "bond_dissociation_enthalpy_kj_per_mol": 434.0}
{"bond": "C-C", "radicals_formed": "O[CH]S + [c]1ccco1", "bond_dissociation_enthalpy_kj_per_mol": 433.5}
{"bond": "S-H", "radicals_formed": "OC([S])c1ccco1 + hydrogen atom, [H]", "bond_dissociation_enthalpy_kj_per_mol": 367.1}
{"bond": "C-H", "radicals_formed": "O[C](S)c1ccco1 + hydrogen atom, [H]", "bond_dissociation_enthalpy_kj_per_mol": 334.6}
{"bond": "C-O", "radicals_formed": "hydroxyl radical, [OH] + S[CH]c1ccco1", "bond_dissociation_enthalpy_kj_per_mol": 323.2}
{"bond": "C-S", "radicals_formed": "O[CH]c1ccco1 + sulfanyl radical, [SH]", "bond_dissociation_enthalpy_kj_per_mol": 237.9}

OC(S)c1ccncc1:

{"bond": "C-H", "radicals_formed": "OC(S)c1[c]cncc1 + hydrogen atom, [H]", "bond_dissociation_enthalpy_kj_per_mol": 475.3}
{"bond": "C-H", "radicals_formed": "OC(S)c1c[c]ncc1 + hydrogen atom, [H]", "bond_dissociation_enthalpy_kj_per_mol": 449.1}
{"bond": "O-H", "radicals_formed": "[O]C(S)c1ccncc1 + hydrogen atom, [H]", "bond_dissociation_enthalpy_kj_per_mol": 434.5}
{"bond": "C-C", "radicals_formed": "O[CH]S + [c]1ccncc1", "bond_dissociation_enthalpy_kj_per_mol": 400.3}
{"bond": "S-H", "radicals_formed": "OC([S])c1ccncc1 + hydrogen atom, [H]", "bond_dissociation_enthalpy_kj_per_mol": 369.7}
{"bond": "C-H", "radicals_formed": "O[C](S)c1ccncc1 + hydrogen atom, [H]", "bond_dissociation_enthalpy_kj_per_mol": 342.4}
{"bond": "C-O", "radicals_formed": "hydroxyl radical, [OH] + S[CH]c1ccncc1", "bond_dissociation_enthalpy_kj_per_mol": 334.4}
{"bond": "C-S", "radicals_formed": "O[CH]c1ccncc1 + sulfanyl radical, [SH]", "bond_dissociation_enthalpy_kj_per_mol": 250.4}

OCCC(O)S:

{"bond": "O-H", "radicals_formed": "[O]CCC(O)S + hydrogen atom, [H]", "bond_dissociation_enthalpy_kj_per_mol": 445.1}
{"bond": "O-H", "radicals_formed": "[O]C(S)CCO + hydrogen atom, [H]", "bond_dissociation_enthalpy_kj_per_mol": 438.9}
{"bond": "C-H", "radicals_formed": "OC[CH]C(O)S + hydrogen atom, [H]", "bond_dissociation_enthalpy_kj_per_mol": 422.9}
{"bond": "C-O", "radicals_formed": "hydroxyl radical, [OH] + [CH2]CC(O)S", "bond_dissociation_enthalpy_kj_per_mol": 399.2}
{"bond": "C-H", "radicals_formed": "O[CH]CC(O)S + hydrogen atom, [H]", "bond_dissociation_enthalpy_kj_per_mol": 391.1}
{"bond": "C-O", "radicals_formed": "OCC[CH]S + hydroxyl radical, [OH]", "bond_dissociation_enthalpy_kj_per_mol": 385.7}
{"bond": "C-H", "radicals_formed": "OCC[C](O)S + hydrogen atom, [H]", "bond_dissociation_enthalpy_kj_per_mol": 385.3}
{"bond": "S-H", "radicals_formed": "OCCC(O)[S] + hydrogen atom, [H]", "bond_dissociation_enthalpy_kj_per_mol": 369.0}
{"bond": "C-C", "radicals_formed": "[CH2]O + [CH2]C(O)S", "bond_dissociation_enthalpy_kj_per_mol": 367.0}
{"bond": "C-C", "radicals_formed": "[CH2]CO + O[CH]S", "bond_dissociation_enthalpy_kj_per_mol": 360.0}
{"bond": "C-S", "radicals_formed": "O[CH]CCO + sulfanyl radical, [SH]", "bond_dissociation_enthalpy_kj_per_mol": 298.1}

C#CC(CCC#N)(OC)OC:

{"bond": "C-H", "radicals_formed": "[C]#CC(CCC#N)(OC)OC + hydrogen atom, [H]", "bond_dissociation_enthalpy_kj_per_mol": 558.7}
{"bond": "C-C", "radicals_formed": "C#CC(C[CH2])(OC)OC + [C]#N", "bond_dissociation_enthalpy_kj_per_mol": 508.3}
{"bond": "C-C", "radicals_formed": "[C]#C + CO[C](CCC#N)OC", "bond_dissociation_enthalpy_kj_per_mol": 493.3}
{"bond": "C-H", "radicals_formed": "C#CC([CH]CC#N)(OC)OC + hydrogen atom, [H]", "bond_dissociation_enthalpy_kj_per_mol": 424.9}
{"bond": "C-H", "radicals_formed": "C#CC(CCC#N)(O[CH2])OC + hydrogen atom, [H]", "bond_dissociation_enthalpy_kj_per_mol": 409.6}
{"bond": "C-H", "radicals_formed": "C#CC(C[CH]C#N)(OC)OC + hydrogen atom, [H]", "bond_dissociation_enthalpy_kj_per_mol": 390.7}
{"bond": "C-O", "radicals_formed": "C#CC([O])(CCC#N)OC + methyl radical, [CH3]", "bond_dissociation_enthalpy_kj_per_mol": 358.0}
{"bond": "C-C", "radicals_formed": "C#CC([CH2])(OC)OC + [CH2]C#N", "bond_dissociation_enthalpy_kj_per_mol": 356.5}
{"bond": "C-C", "radicals_formed": "C#C[C](OC)OC + [CH2]CC#N", "bond_dissociation_enthalpy_kj_per_mol": 336.9}
{"bond": "C-O", "radicals_formed": "C#C[C](CCC#N)OC + methoxy radical, C[O]", "bond_dissociation_enthalpy_kj_per_mol": 314.3}

C#CC(CCC(C)=O)(OC)OC:

{"bond": "C-H", "radicals_formed": "[C]#CC(CCC(C)=O)(OC)OC + hydrogen atom, [H]", "bond_dissociation_enthalpy_kj_per_mol": 556.2}
{"bond": "C-C", "radicals_formed": "[C]#C + CO[C](CCC(C)=O)OC", "bond_dissociation_enthalpy_kj_per_mol": 496.7}
{"bond": "C-H", "radicals_formed": "C#CC([CH]CC(C)=O)(OC)OC + hydrogen atom, [H]", "bond_dissociation_enthalpy_kj_per_mol": 426.1}
{"bond": "C-H", "radicals_formed": "C#CC(CCC(C)=O)(O[CH2])OC + hydrogen atom, [H]", "bond_dissociation_enthalpy_kj_per_mol": 409.7}
{"bond": "C-H", "radicals_formed": "C#CC(CCC([CH2])=O)(OC)OC + hydrogen atom, [H]", "bond_dissociation_enthalpy_kj_per_mol": 404.6}
{"bond": "C-H", "radicals_formed": "C#CC(C[CH]C(C)=O)(OC)OC + hydrogen atom, [H]", "bond_dissociation_enthalpy_kj_per_mol": 387.1}
{"bond": "C-C", "radicals_formed": "C#CC([CH2])(OC)OC + [CH2]C(C)=O", "bond_dissociation_enthalpy_kj_per_mol": 364.5}
{"bond": "C-O", "radicals_formed": "C#CC([O])(CCC(C)=O)OC + methyl radical, [CH3]", "bond_dissociation_enthalpy_kj_per_mol": 359.9}
{"bond": "C-C", "radicals_formed": "C#CC(CC[C]=O)(OC)OC + methyl radical, [CH3]", "bond_dissociation_enthalpy_kj_per_mol": 357.1}
{"bond": "C-C", "radicals_formed": "C#CC(C[CH2])(OC)OC + acetyl radical, C[C]=O", "bond_dissociation_enthalpy_kj_per_mol": 356.7}
{"bond": "C-C", "radicals_formed": "C#C[C](OC)OC + [CH2]CC(C)=O", "bond_dissociation_enthalpy_kj_per_mol": 336.1}
{"bond": "C-O", "radicals_formed": "C#C[C](CCC(C)=O)OC + methoxy radical, C[O]", "bond_dissociation_enthalpy_kj_per_mol": 317.7}

C#CC(Cc1ccc(OC)cc1)(OC)OC:

{"bond": "C-H", "radicals_formed": "[C]#CC(Cc1ccc(OC)cc1)(OC)OC + hydrogen atom, [H]", "bond_dissociation_enthalpy_kj_per_mol": 557.4}
{"bond": "C-C", "radicals_formed": "[C]#C + CO[C](Cc1ccc(OC)cc1)OC", "bond_dissociation_enthalpy_kj_per_mol": 493.9}
{"bond": "C-H", "radicals_formed": "C#CC(Cc1[c]cc(OC)cc1)(OC)OC + hydrogen atom, [H]", "bond_dissociation_enthalpy_kj_per_mol": 470.7}
{"bond": "C-H", "radicals_formed": "C#CC(Cc1c[c]c(OC)cc1)(OC)OC + hydrogen atom, [H]", "bond_dissociation_enthalpy_kj_per_mol": 469.9}
{"bond": "C-C", "radicals_formed": "C#CC([CH2])(OC)OC + COc1cc[c]cc1", "bond_dissociation_enthalpy_kj_per_mol": 439.5}
{"bond": "C-O", "radicals_formed": "C#CC(Cc1cc[c]cc1)(OC)OC + methoxy radical, C[O]", "bond_dissociation_enthalpy_kj_per_mol": 425.2}
{"bond": "C-H", "radicals_formed": "C#CC(Cc1ccc(OC)cc1)(O[CH2])OC + hydrogen atom, [H]", "bond_dissociation_enthalpy_kj_per_mol": 408.4}
{"bond": "C-H", "radicals_formed": "C#CC(Cc1ccc(O[CH2])cc1)(OC)OC + hydrogen atom, [H]", "bond_dissociation_enthalpy_kj_per_mol": 407.3}
{"bond": "C-H", "radicals_formed": "C#CC([CH]c1ccc(OC)cc1)(OC)OC + hydrogen atom, [H]", "bond_dissociation_enthalpy_kj_per_mol": 368.8}
{"bond": "C-O", "radicals_formed": "C#CC([O])(Cc1ccc(OC)cc1)OC + methyl radical, [CH3]", "bond_dissociation_enthalpy_kj_per_mol": 352.1}
{"bond": "C-O", "radicals_formed": "C#C[C](Cc1ccc(OC)cc1)OC + methoxy radical, C[O]", "bond_dissociation_enthalpy_kj_per_mol": 313.0}
{"bond": "C-C", "radicals_formed": "C#C[C](OC)OC + [CH2]c1ccc(OC)cc1", "bond_dissociation_enthalpy_kj_per_mol": 278.0}
{"bond": "C-O", "radicals_formed": "C#CC(Cc1ccc([O])cc1)(OC)OC + methyl radical, [CH3]", "bond_dissociation_enthalpy_kj_per_mol": 265.7}

C#CCC(Br)(OC)OC:

{"bond": "C-H", "radicals_formed": "[C]#CCC(Br)(OC)OC + hydrogen atom, [H]", "bond_dissociation_enthalpy_kj_per_mol": 558.4}
{"bond": "C-H", "radicals_formed": "C#CCC(Br)(O[CH2])OC + hydrogen atom, [H]", "bond_dissociation_enthalpy_kj_per_mol": 414.8}
{"bond": "C-H", "radicals_formed": "C#C[CH]C(Br)(OC)OC + hydrogen atom, [H]", "bond_dissociation_enthalpy_kj_per_mol": 381.1}
{"bond": "C-O", "radicals_formed": "C#CC[C](Br)OC + methoxy radical, C[O]", "bond_dissociation_enthalpy_kj_per_mol": 378.9}
{"bond": "C-C", "radicals_formed": "C#C[CH2] + CO[C](Br)OC", "bond_dissociation_enthalpy_kj_per_mol": 312.8}
{"bond": "C-Br", "radicals_formed": "C#CC[C](OC)OC + bromine atom, [Br]", "bond_dissociation_enthalpy_kj_per_mol": 298.4}

C#CCC(C)(OC)OC:

{"bond": "C-H", "radicals_formed": "[C]#CCC(C)(OC)OC + hydrogen atom, [H]", "bond_dissociation_enthalpy_kj_per_mol": 558.3}
{"bond": "C-C", "radicals_formed": "[C]#C + [CH2]C(C)(OC)OC", "bond_dissociation_enthalpy_kj_per_mol": 529.5}
{"bond": "C-H", "radicals_formed": "C#CCC([CH2])(OC)OC + hydrogen atom, [H]", "bond_dissociation_enthalpy_kj_per_mol": 433.3}
{"bond": "C-H", "radicals_formed": "C#CCC(C)(O[CH2])OC + hydrogen atom, [H]", "bond_dissociation_enthalpy_kj_per_mol": 403.5}
{"bond": "C-H", "radicals_formed": "C#C[CH]C(C)(OC)OC + hydrogen atom, [H]", "bond_dissociation_enthalpy_kj_per_mol": 379.0}
{"bond": "C-O", "radicals_formed": "C#CC[C](C)OC + methoxy radical, C[O]", "bond_dissociation_enthalpy_kj_per_mol": 378.6}
{"bond": "C-C", "radicals_formed": "C#CC[C](OC)OC + methyl radical, [CH3]", "bond_dissociation_enthalpy_kj_per_mol": 375.2}
{"bond": "C-O", "radicals_formed": "C#CCC(C)([O])OC + methyl radical, [CH3]", "bond_dissociation_enthalpy_kj_per_mol": 353.2}
{"bond": "C-C", "radicals_formed": "C#C[CH2] + CO[C](C)OC", "bond_dissociation_enthalpy_kj_per_mol": 321.6}